# Electron affinities of radicals, computed (gas phase, 298.15 K, ±3 kJ/mol)

{"radical": "[CH2]S(=O)(=O)c1cccc2c1CC(OC)N2", "anion": "[CH2-]S(=O)(=O)c1cccc2c1CC(OC)N2", "electron_affinity_kj_per_mol": 238.4}
{"radical": "COC1Cc2c(cccc2S(C)(=O)=O)[N]1", "anion": "COC1Cc2c(cccc2S(C)(=O)=O)[N-]1", "electron_affinity_kj_per_mol": 224.8}
{"radical": "COC1Cc2nnncc2N(B([O])O)C(C)(Sc2nnsn2)C1Br", "anion": "COC1Cc2nnncc2N(B([O-])O)C(C)(Sc2nnsn2)C1Br", "electron_affinity_kj_per_mol": 403.4}
{"radical": "COC1[N]C(C)(C#N)CO1", "anion": "COC1[N-]C(C)(C#N)CO1", "electron_affinity_kj_per_mol": 231.3}